Computed bond lengths and angles (gas phase, atoms numbered as in the SMILES, hydrogens last):

CO/N=C/c1ccc(OC)c(N)c1

{"bond": "C1-O2", "length_angstrom": 1.417}
{"bond": "O2-N3", "length_angstrom": 1.395}
{"bond": "N3=C4", "length_angstrom": 1.279}
{"bond": "C4-C5", "length_angstrom": 1.460}
{"bond": "C5:C6", "length_angstrom": 1.388}
{"bond": "C6:C7", "length_angstrom": 1.396}
{"bond": "C7:C8", "length_angstrom": 1.384}
{"bond": "C8-O9", "length_angstrom": 1.363}
{"bond": "O9-C10", "length_angstrom": 1.414}
{"bond": "C8:C11", "length_angstrom": 1.411}
{"bond": "C11-N12", "length_angstrom": 1.391}
{"bond": "C11:C13", "length_angstrom": 1.383}
{"bond": "C13:C5", "length_angstrom": 1.401}
{"bond": "C1-H14", "length_angstrom": 1.089}
{"bond": "C1-H15", "length_angstrom": 1.086}
{"bond": "C1-H16", "length_angstrom": 1.089}
{"bond": "C4-H17", "length_angstrom": 1.088}
{"bond": "C6-H18", "length_angstrom": 1.081}
{"bond": "C7-H19", "length_angstrom": 1.079}
{"bond": "C10-H20", "length_angstrom": 1.091}
{"bond": "C10-H21", "length_angstrom": 1.085}
{"bond": "C10-H22", "length_angstrom": 1.091}
{"bond": "N12-H23", "length_angstrom": 1.006}
{"bond": "N12-H24", "length_angstrom": 1.006}
{"bond": "C13-H25", "length_angstrom": 1.082}

{"angle": "C1-O2-N3", "value_degrees": 108.2}
{"angle": "O2-N3-C4", "value_degrees": 110.5}
{"angle": "N3-C4-C5", "value_degrees": 121.4}
{"angle": "C4-C5-C6", "value_degrees": 118.9}
{"angle": "C4-C5-C13", "value_degrees": 121.7}
{"angle": "C6-C5-C13", "value_degrees": 119.4}
{"angle": "C5-C6-C7", "value_degrees": 120.4}
{"angle": "C6-C7-C8", "value_degrees": 119.8}
{"angle": "C7-C8-O9", "value_degrees": 125.1}
{"angle": "C7-C8-C11", "value_degrees": 120.5}
{"angle": "O9-C8-C11", "value_degrees": 114.4}
{"angle": "C8-O9-C10", "value_degrees": 116.7}
{"angle": "C8-C11-N12", "value_degrees": 118.7}
{"angle": "C8-C11-C13", "value_degrees": 118.9}

CO/N=C/c1ccccc1

{"bond": "C1-O2", "length_angstrom": 1.419}
{"bond": "O2-N3", "length_angstrom": 1.391}
{"bond": "N3=C4", "length_angstrom": 1.279}
{"bond": "C4-C5", "length_angstrom": 1.462}
{"bond": "C5:C6", "length_angstrom": 1.399}
{"bond": "C6:C7", "length_angstrom": 1.385}
{"bond": "C7:C8", "length_angstrom": 1.394}
{"bond": "C8:C9", "length_angstrom": 1.389}
{"bond": "C9:C10", "length_angstrom": 1.391}
{"bond": "C10:C5", "length_angstrom": 1.395}
{"bond": "C1-H11", "length_angstrom": 1.089}
{"bond": "C1-H12", "length_angstrom": 1.086}
{"bond": "C1-H13", "length_angstrom": 1.089}
{"bond": "C4-H14", "length_angstrom": 1.088}
{"bond": "C6-H15", "length_angstrom": 1.080}
{"bond": "C7-H16", "length_angstrom": 1.081}
{"bond": "C8-H17", "length_angstrom": 1.081}
{"bond": "C9-H18", "length_angstrom": 1.081}
{"bond": "C10-H19", "length_angstrom": 1.082}

{"angle": "C1-O2-N3", "value_degrees": 108.4}
{"angle": "O2-N3-C4", "value_degrees": 110.6}
{"angle": "N3-C4-C5", "value_degrees": 121.1}
{"angle": "C4-C5-C6", "value_degrees": 122.0}
{"angle": "C4-C5-C10", "value_degrees": 118.7}
{"angle": "C6-C5-C10", "value_degrees": 119.3}
{"angle": "C5-C6-C7", "value_degrees": 120.1}
{"angle": "C6-C7-C8", "value_degrees": 120.4}
{"angle": "C7-C8-C9", "value_degrees": 119.8}
{"angle": "C8-C9-C10", "value_degrees": 119.9}
{"angle": "C9-C10-C5", "value_degrees": 120.5}

CO/N=C/c1ccco1

{"bond": "C1-O2", "length_angstrom": 1.419}
{"bond": "O2-N3", "length_angstrom": 1.389}
{"bond": "N3=C4", "length_angstrom": 1.280}
{"bond": "C4-C5", "length_angstrom": 1.444}
{"bond": "C5:C6", "length_angstrom": 1.362}
{"bond": "C6:C7", "length_angstrom": 1.426}
{"bond": "C7:C8", "length_angstrom": 1.357}
{"bond": "C8:O9", "length_angstrom": 1.357}
{"bond": "O9:C5", "length_angstrom": 1.364}
{"bond": "C1-H10", "length_angstrom": 1.089}
{"bond": "C1-H11", "length_angstrom": 1.089}
{"bond": "C1-H12", "length_angstrom": 1.086}
{"bond": "C4-H13", "length_angstrom": 1.086}
{"bond": "C6-H14", "length_angstrom": 1.075}
{"bond": "C7-H15", "length_angstrom": 1.075}
{"bond": "C8-H16", "length_angstrom": 1.074}

{"angle": "C1-O2-N3", "value_degrees": 108.3}
{"angle": "O2-N3-C4", "value_degrees": 110.4}
{"angle": "N3-C4-C5", "value_degrees": 119.8}
{"angle": "C4-C5-C6", "value_degrees": 134.4}
{"angle": "C4-C5-O9", "value_degrees": 115.4}
{"angle": "C6-C5-O9", "value_degrees": 110.2}
{"angle": "C5-C6-C7", "value_degrees": 106.1}
{"angle": "C6-C7-C8", "value_degrees": 106.2}
{"angle": "C7-C8-O9", "value_degrees": 110.7}
{"angle": "C8-O9-C5", "value_degrees": 106.7}